# Geometry (computed, gas phase, Å, at the energy minimum)

27
C9H15NO2
O 1.2880 -1.0381 -0.2700
H -2.2882 1.1251 -0.2447
C 0.3731 0.0198 -0.0716
H -0.6445 2.6805 0.1569
H 0.8043 3.3425 -0.5815
H 1.3873 -1.5302 1.7498
C 1.0578 1.3455 0.2838
H -1.0081 2.2434 -2.2355
N -0.8997 -2.6786 0.3086
H -0.4388 -0.4158 -2.1012
C -0.9022 -0.2823 0.7846
C -0.5073 0.3271 -1.3095
C 0.2393 2.4245 -0.4302
H 0.6715 1.7381 -2.4339
C -0.1727 1.7475 -1.7414
H 2.0624 1.3136 -0.1447
H -0.9948 0.3311 1.6779
H 2.7181 -0.5181 1.1459
C -1.7683 0.1865 -0.4249
H -1.0722 -3.6198 0.6156
H 2.6211 -2.2275 0.6793
C -1.2375 -1.6984 1.1954
H -0.1223 -2.5079 -0.3090
H -2.4855 -0.5563 -0.7641
O -1.8672 -1.9272 2.2125
H 1.1462 1.5103 1.3571
C 2.0404 -1.3352 0.8949
SMILES: CO[C@@]12CCC[C@@H]1C[C@H]2C(N)=O

19
C5H7F3O4
C 0.6292 -0.0671 -0.9148
O -0.7124 -0.6248 0.9899
F -0.0402 -1.1536 3.0445
C 0.5538 1.4188 -0.6399
F -2.1356 -0.9957 2.5637
H 1.8591 -1.1204 -1.9530
C 0.5353 -0.9047 0.3479
O -0.0158 2.1687 -1.7117
H -0.7854 2.9980 0.0911
F -0.9760 -2.6636 1.8429
H 1.4482 1.8480 -0.2066
H -0.5096 0.2633 -2.3964
C -0.7347 2.0743 -0.4678
H 1.3616 -0.6525 1.0101
O 1.9063 -0.2875 -1.4750
H 0.5857 -1.9580 0.0726
O -0.3804 -0.4681 -1.7766
C -0.9565 -1.3492 2.0873
H -1.6324 1.4741 -0.5084
SMILES: OC(O)(COC(F)(F)F)[C@@H]1CO1

26
C10H13FN2
H 1.2510 -1.5406 3.5257
C 1.1857 1.1514 2.9117
C -2.1144 -0.0073 -3.5452
H 2.8045 -0.7873 3.9217
C 2.1567 -1.0934 3.1019
H 1.4054 -0.6195 -1.4263
N 0.9247 0.6272 0.2154
H -0.0087 0.2990 -3.7500
N 1.8572 0.0459 2.2645
H 1.3283 1.1065 -1.7596
H 2.0724 -1.0794 0.5483
H -2.3250 -0.0037 -4.6043
C 0.8533 0.3029 -1.1916
C -3.1463 -0.1752 -2.6389
C -2.9326 -0.1802 -1.2751
F -4.3996 -0.3312 -3.1045
H 1.7150 1.3954 3.8309
H -1.4428 0.0022 0.2602
C 1.6044 -0.1707 0.9411
C -1.6330 -0.0137 -0.8029
H -3.7681 -0.3067 -0.6025
C -0.8262 0.1592 -3.0539
C -0.5690 0.1546 -1.6826
H 0.1458 0.9086 3.1537
H 2.6748 -1.8509 2.5180
H 1.1865 2.0068 2.2442
SMILES: CN(C)/C=N/Cc1ccc(F)cc1